**Reaction thermochemistry (calculated, gas phase, 298.15 K, ±0.02 eV)**

reaction: type, heat of reaction (eV), Gibbs energy of reaction (eV)
C=C(C)CN=C=S + hydrogen ([H][H]) → CC(C)CN=C=S: hydrogenation of the C=C bond, -1.278, -0.898
C=C(C)CN=C=S + bromine (BrBr) → CC(Br)(CBr)CN=C=S: addition of bromine to the C=C bond, -1.248, -0.720
C=C(C)CN=C=S + water (O) → CC(C)(O)CN=C=S: addition of water to the C=C bond, -0.631, -0.125
C=C(C)CN=C=S + hydrogen chloride (Cl) → CC(C)(Cl)CN=C=S: addition of hydrogen chloride to the C=C bond, -0.769, -0.281
C=C(C)CN=C=S + chlorine (ClCl) → C=C(C)C(Cl)N=C=S + hydrogen chloride (Cl): chlorination of a saturated carbon, -1.217, -1.180
C=C(C)CN=C=S + hydrogen bromide (Br) → CC(C)(Br)CN=C=S: addition of hydrogen bromide to the C=C bond, -0.834, -0.341
C=C(C)CN=C=S + water (O) → CC(CO)CN=C=S: addition of water to the C=C bond, -0.386, 0.114
C=C(C)CN=C=S + methane (C) → isobutene (C=C(C)C) + CN=C=S: exchange of groups with methane, 0.154, 0.065